# Computed conformers (gas phase, atoms numbered as in the SMILES, hydrogens last, ±0.4 kJ/mol)

## C#C[C@]1(C(=C)C#N)[C@@H](C)CC(F)(F)[C@@H](O)[C@@H]1[C@](N)(F)CN

conformer: shape, energy above the lowest (kJ/mol)
1: C2-C3-C4-C5 -8°; C11-C14-O15-H32 81°; C14-C16-C17-N18 -174°; C16-C17-N18-H34 -61°; C16-C17-C20-N21 176°, 0.0
2: C2-C3-C4-C5 -6°; C11-C14-O15-H32 -57°; C14-C16-C17-N18 -45°; C16-C17-N18-H34 -68°; C16-C17-C20-N21 177°; hydrogen bond N18-H···N21 2.26 Å, 1.0
3: C2-C3-C4-C5 -18°; C11-C14-O15-H32 -54°; C14-C16-C17-N18 80°; C16-C17-N18-H34 -172°; C16-C17-C20-N21 -67°; C2 on C3 axial; C4 on C3 equatorial; C9 on C8 axial; F12 on C11 equatorial; F13 on C11 axial; O15 on C14 equatorial; C17 on C16 equatorial; hydrogen bond N18-H···O15 1.98 Å, 6.3
4: C2-C3-C4-C5 -6°; C11-C14-O15-H32 76°; C14-C16-C17-N18 -173°; C16-C17-N18-H34 -176°; C16-C17-C20-N21 177°, 9.8
5: C2-C3-C4-C5 -17°; C11-C14-O15-H32 -56°; C14-C16-C17-N18 -60°; C16-C17-N18-H34 -60°; C16-C17-C20-N21 55°, 10.6

## O=C(Nc1ccc(F)cc1)Nc1ccc(F)cc1

1: O1-C2-N3-C4 0°; C2-N3-C4-C5 -167°; O1-C2-N11-C12 174°; C2-N11-C12-C13 65°, 0.0
2: O1-C2-N3-C4 -1°; C2-N3-C4-C5 7°; O1-C2-N11-C12 0°; C2-N11-C12-C13 7°, 2.8
3: O1-C2-N3-C4 -150°; C2-N3-C4-C5 -153°; O1-C2-N11-C12 -149°; C2-N11-C12-C13 -153°, 10.3
4: O1-C2-N3-C4 -151°; C2-N3-C4-C5 -154°; O1-C2-N11-C12 -152°; C2-N11-C12-C13 28°, 10.4

## C=CCC(CO)CO

1: C1-C2-C3-C4 -121°; C2-C3-C4-C5 48°; C3-C4-C5-O6 58°; C4-C5-O6-H17 -76°; C3-C4-C7-O8 -59°; hydrogen bond O8-H···O6 2.03 Å, 0.0
2: C1-C2-C3-C4 -120°; C2-C3-C4-C5 62°; C3-C4-C5-O6 180°; C4-C5-O6-H17 179°; C3-C4-C7-O8 166°; hydrogen bond O8-H···O6 1.97 Å, 2.6
3: C1-C2-C3-C4 -113°; C2-C3-C4-C5 -168°; C3-C4-C5-O6 -65°; C4-C5-O6-H17 -178°; C3-C4-C7-O8 54°; hydrogen bond O8-H···O6 2.00 Å, 3.0
4: C1-C2-C3-C4 -122°; C2-C3-C4-C5 70°; C3-C4-C5-O6 -164°; C4-C5-O6-H17 -50°; C3-C4-C7-O8 -179°; hydrogen bond O6-H···O8 1.99 Å, 3.3
5: C1-C2-C3-C4 -109°; C2-C3-C4-C5 174°; C3-C4-C5-O6 54°; C4-C5-O6-H17 48°; C3-C4-C7-O8 -62°; hydrogen bond O6-H···O8 2.02 Å, 4.7

## C[S@](=O)c1cc(B(O)O)[nH]n1

1: C1-S2-C4-C5 121°; C5-C6-B7-O8 0°; C6-B7-O8-H16 0°; C6-B7-O9-H17 -179°, 0.0
2: C1-S2-C4-C5 118°; C5-C6-B7-O8 0°; C6-B7-O8-H16 180°; C6-B7-O9-H17 -180°, 12.7
3: C1-S2-C4-C5 120°; C5-C6-B7-O8 0°; C6-B7-O8-H16 180°; C6-B7-O9-H17 -1°, 17.8